Calculated reaction enthalpies from bond strengths (gas phase, 298.15 K, bond dissociation enthalpies in kcal/mol, ±0.4 kcal/mol)

C[SiH2]C(F)(F)F + C → CF + C[SiH2]C(F)F
Broken: F-C in C[SiH2]C(F)(F)F 120.1, C-H in C 104.7
Formed: F-C in CF 110.3, C-H in C[SiH2]C(F)F 93.6
ΔH = 224.8 - 203.9 = 20.9 kcal/mol